# Calculated bond dissociation enthalpies (gas phase, 298.15 K, some bonds left out, from a machine-learned potential, ±0.02 eV)

## C[Si](C)(C)C1CCOC1

bond: radicals formed; bond dissociation enthalpy (eV)
- C-Si: [CH3] + C[Si](C)C1CCOC1; 4.031
- C-Si: C[Si](C)C + [CH]1CCOC1; 3.779
- C-H: [CH2][Si](C)(C)C1CCOC1 + [H]; 4.384
- C-H: C[Si](C)(C)[C]1CCOC1 + [H]; 4.033
- C-H: C[Si](C)(C)C1[CH]COC1 + [H]; 4.167
- C-H: C[Si](C)(C)C1C[CH]OC1 + [H]; 4.048
- C-H: C[Si](C)(C)C1[CH]OCC1 + [H]; 4.005

## C[Si](C)(C)C1CCOC1C(O)NO

- C-Si: [CH3] + C[Si](C)C1CCOC1C(O)NO; 4.041
- C-Si: C[Si](C)C + ONC(O)C1[CH]CCO1; 3.849
- C-O: C[Si](C)(C)C1CCOC1[CH]NO + [OH]; 4.223
- C-N: C[Si](C)(C)C1CCOC1[CH]O + [NH]O; 3.135
- N-O: C[Si](C)(C)C1CCOC1C([NH])O + [OH]; 2.825
- C-H: [CH2][Si](C)(C)C1CCOC1C(O)NO + [H]; 4.448
- C-H: C[Si](C)(C)[C]1CCOC1C(O)NO + [H]; 4.069
- C-H: C[Si](C)(C)C1[CH]COC1C(O)NO + [H]; 4.287
- C-H: C[Si](C)(C)C1C[CH]OC1C(O)NO + [H]; 4.165
- C-H: C[Si](C)(C)C1CCO[C]1C(O)NO + [H]; 4.097
- C-H: C[Si](C)(C)C1CCOC1[C](O)NO + [H]; 4.159
- O-H: C[Si](C)(C)C1CCOC1C([O])NO + [H]; 4.675
- N-H: C[Si](C)(C)C1CCOC1C(O)[N]O + [H]; 3.666
- O-H: C[Si](C)(C)C1CCOC1C(O)N[O] + [H]; 3.337